Bonds broken and formed (computed, isolated molecules, 298.15 K, bond dissociation enthalpies in kJ/mol, ±2 kJ/mol)

O=P(O)(O)OC(Br)CO + S -> OCS + O=P(O)(O)OCBr
Broken: C-C in O=P(O)(O)OC(Br)CO 385, S-H in S 380
Formed: C-S in OCS 305, C-H in O=P(O)(O)OCBr 420
ΔH = 765 - 725 = 40 kJ/mol

NC(O)C(=O)OCC1CC1 + OO -> NC(O)C(=O)O + OOCC1CC1
Broken: C-O in NC(O)C(=O)OCC1CC1 425, O-O in OO 210
Formed: C-O in NC(O)C(=O)O 467, O-O in OOCC1CC1 183
ΔH = 635 - 650 = -15 kJ/mol

CC(=O)CC#CCNC(C)=O + O -> CC(=O)NCC#CO + CC(C)=O
Broken: C-C in CC(=O)CC#CCNC(C)=O 496, O-H in O 496
Formed: C-O in CC(=O)NCC#CO 511, C-H in CC(C)=O 403
ΔH = 992 - 914 = 78 kJ/mol

Clc1ccc(C=CCC2CC2)cc1 + C -> CCl + C(=Cc1ccccc1)CC1CC1
Broken: Cl-C in Clc1ccc(C=CCC2CC2)cc1 407, C-H in C 438
Formed: Cl-C in CCl 350, C-H in C(=Cc1ccccc1)CC1CC1 473
ΔH = 845 - 823 = 22 kJ/mol

O=C(C=CCF)OCc1ccc([N+](=O)[O-])cc1 + O -> O=[N+]([O-])c1ccc(O)cc1 + COC(=O)C=CCF
Broken: C-C in O=C(C=CCF)OCc1ccc([N+](=O)[O-])cc1 427, O-H in O 496
Formed: C-O in O=[N+]([O-])c1ccc(O)cc1 472, C-H in COC(=O)C=CCF 415
ΔH = 923 - 887 = 36 kJ/mol

N#CCCC(=O)CCO + OO -> N#CCCC(=O)C(O)CO + O
Broken: C-H in N#CCCC(=O)CCO 393, O-O in OO 210
Formed: C-O in N#CCCC(=O)C(O)CO 379, H-O in O 496
ΔH = 603 - 875 = -272 kJ/mol